# Geometry, calculated (gas phase, Å, at the energy minimum)

## C=CC[C@@H]1CN1c1ccc(OC)cc1, C12H15NO

Rotational constants (GHz): 1.435, 0.327, 0.274

29
C12H15NO
H 1.2862 4.3720 -1.8999
H -1.7946 -3.3052 1.4920
H -0.2000 1.1953 0.2505
H 3.0559 1.2088 -2.6609
N 0.4457 -0.6743 -1.5249
H 0.1785 2.2290 -2.2348
H -1.5150 0.8884 2.2989
C -2.7969 -0.4390 3.9876
C -0.6964 -2.1424 0.0547
H 1.7985 -1.8173 -2.7577
C 1.6651 -1.4482 -1.7503
H -0.4702 -2.9862 -0.5833
H 1.6388 0.5927 -3.5173
O -2.4793 -1.5243 3.1415
C 1.7316 0.0103 -1.4850
H 2.0755 0.2938 -0.4949
H 2.9316 3.5749 -2.1682
C 1.9840 1.0203 -2.5735
H -3.4050 0.3039 3.4677
C 1.2592 2.3014 -2.2982
C -1.7443 -1.2392 2.0291
C -0.5456 0.2057 0.5192
H -1.8950 0.0398 4.3736
H 1.9772 -2.1145 -0.9555
C 1.8549 3.4777 -2.1098
C -1.2958 0.0304 1.6825
H -3.3644 -0.8573 4.8121
C -1.4388 -2.3253 1.2076
C -0.2411 -0.8709 -0.3028

## Cc1ccc([N+](=O)[O-])nc1, C6H6N2O2

Rotational constants (GHz): 4.009, 0.843, 0.699

16
C6H6N2O2
H 0.6074 -1.9930 0.8746
H -1.0327 0.6627 -2.0565
H -1.3500 -1.7847 -2.2908
C 0.5894 0.0998 1.3376
O 0.9846 2.3579 2.7485
C -0.5014 -1.9854 -1.6401
N -0.3401 1.5475 -0.3409
H -0.7066 -2.8931 -1.0768
N 0.4597 2.5447 1.6569
H 1.0379 0.0208 2.3137
C 0.2199 1.3330 0.8280
C -0.2411 -0.8296 -0.7211
C -0.5651 0.4744 -1.0980
C 0.3457 -1.0017 0.5301
O 0.1270 3.6216 1.2082
H 0.3654 -2.1748 -2.2735